Calculated forces (±0.009 eV/Å), one bond to hydrogen stretched or pressed. Atoms in the order of the SMILES, hydrogens last

molecule,bond,relaxed length (Å),length (Å),"force on H, away from its neighbour (eV/Å)",energy above the relaxed shape (eV)
C=CC[C@](C)(N)O,C3–H12,1.090,1.003,3.737,0.150
CC(=O)N[C@H]1COC(=O)[C@H]1[Si](C)(C)C,C5–H19,1.088,1.414,-4.524,1.003